Enthalpies of isomers, computed (isolated molecules, 298.15 K):

C13H16F3NSi (±0.012 eV)

isomer	ΔH relative to the lowest isomer listed (eV)
C[Si](C)(C)/N=C\C=C/c1ccc(C(F)(F)F)cc1	0.292
C[Si](C)(C)/N=C/C=C\c1ccc(C(F)(F)F)cc1	0.141
C[Si](C)(C)/N=C\C=C\c1ccc(C(F)(F)F)cc1	0.139
C[Si](C)(C)/N=C/C=C/c1ccc(C(F)(F)F)cc1	0.000

C13H10N2O (±0.011 eV)

isomer	ΔH relative to the lowest isomer listed (eV)
C#CC[C@H]1C(=O)N[C@H]1c1ccc(C#N)cc1	0.026
C#CC[C@H]1C(=O)N[C@@H]1c1ccc(C#N)cc1	0.000

C15H27ClN2O2S (±0.013 eV)

isomer	ΔH relative to the lowest isomer listed (eV)
CO[C@H]1CCC[C@@H](Cl)SC[C@H]1N[C@H]1OCN[C@@H]2CCC[C@H]21	0.152
CO[C@H]1CCC[C@H](Cl)SC[C@H]1N[C@@H]1OCN[C@@H]2CCC[C@H]21	0.117
CO[C@H]1CCC[C@@H](Cl)SC[C@H]1N[C@H]1OCN[C@H]2CCC[C@H]12	0.057
CO[C@H]1CCC[C@@H](Cl)SC[C@H]1N[C@@H]1OCN[C@H]2CCC[C@H]21	0.000

C9H11F2N5O2S2 (±0.013 eV)

isomer	ΔH relative to the lowest isomer listed (eV)
O=[N+]([O-])[C@H]1CCN[C@@](SCc2cncnn2)(C(F)F)S1	0.091
O=[N+]([O-])[C@H]1CCN[C@](SCc2cncnn2)(C(F)F)S1	0.000

C16H18O2 (±0.03 eV)

isomer	ΔH relative to the lowest isomer listed (eV)
COC(Cc1ccccc1)(OC)c1ccccc1	1.215
CO[C@](O)(CCc1ccccc1)c1ccccc1	0.692
COC(O)(Cc1ccccc1)Cc1ccccc1	0.649
Cc1ccc(C[C@H](O)[C@H](O)c2ccccc2)cc1	0.418
Cc1ccc(CC(O)(O)c2ccc(C)cc2)cc1	0.002
Cc1ccc(CC(O)(O)Cc2ccccc2)cc1	0.000

C16H16BN3O4 (±0.04 eV)

isomer	ΔH relative to the lowest isomer listed (eV)
C=C[C@H](C(C)=O)c1cccc(NC(=O)OB(O)c2cccnn2)c1	0.725
OB(O)c1cc([C@H](O)c2ncn[nH]2)cc2ccc3c(c12)CCOC3	0.000

C7H8FNO (±0.02 eV)

isomer	ΔH relative to the lowest isomer listed (eV)
C#CCCC(=O)/N=C/CF	2.209
N#C[C@H]1CC[C@H](CF)C1=O	0.238
N#C[C@H]1CCC(=O)[C@H](F)C1	0.080
N#C[C@H]1C[C@H](F)CCC1=O	0.000

C9H17BO2S (±0.02 eV)

isomer	ΔH relative to the lowest isomer listed (eV)
OB(O)[C@H]1CC[C@@H]2SCCC[C@H]2C1	0.017
OB(O)[C@H]1CC[C@H]2CCCS[C@@H]2C1	0.000